# Conformers, computed (gas phase, atoms numbered as in the SMILES, hydrogens last, ±0.004 eV)

## CC(C)/C=C/C=N/B(O)O

conformer: shape | energy above the lowest (eV)
- 1: C1-C2-C4-C5 -119°; C4-C5-C6-N7 -180°; C6-N7-B8-O9 20°; N7-B8-O9-H21 179°; N7-B8-O10-H22 -1° | 0.000
- 2: C1-C2-C4-C5 -62°; C4-C5-C6-N7 -180°; C6-N7-B8-O9 165°; N7-B8-O9-H21 1°; N7-B8-O10-H22 -179° | 0.095
- 3: C1-C2-C4-C5 -123°; C4-C5-C6-N7 -1°; C6-N7-B8-O9 -178°; N7-B8-O9-H21 0°; N7-B8-O10-H22 180° | 0.119
- 4: C1-C2-C4-C5 118°; C4-C5-C6-N7 179°; C6-N7-B8-O9 88°; N7-B8-O9-H21 174°; N7-B8-O10-H22 -175° | 0.187
- 5: C1-C2-C4-C5 -118°; C4-C5-C6-N7 -1°; C6-N7-B8-O9 -93°; N7-B8-O9-H21 -174°; N7-B8-O10-H22 174° | 0.292

## CC(C)/C=C/C=N\B(O)O

- 1: C1-C2-C4-C5 119°; C4-C5-C6-N7 178°; C6-N7-B8-O9 -111°; N7-B8-O9-H21 0°; N7-B8-O10-H22 172° | 0.000
- 2: C1-C2-C4-C5 121°; C4-C5-C6-N7 -179°; C6-N7-B8-O9 -93°; N7-B8-O9-H21 2°; N7-B8-O10-H22 -2° | 0.038
- 3: C1-C2-C4-C5 121°; C4-C5-C6-N7 -179°; C6-N7-B8-O9 -92°; N7-B8-O9-H21 -173°; N7-B8-O10-H22 173° | 0.177

## CC(C)/C=C\C=N/B(O)O

- 1: C1-C2-C4-C5 117°; C4-C5-C6-N7 -178°; C6-N7-B8-O9 107°; N7-B8-O9-H21 -1°; N7-B8-O10-H22 -172° | 0.000
- 2: C1-C2-C4-C5 121°; C4-C5-C6-N7 -180°; C6-N7-B8-O9 94°; N7-B8-O9-H21 -2°; N7-B8-O10-H22 3° | 0.037
- 3: C1-C2-C4-C5 121°; C4-C5-C6-N7 179°; C6-N7-B8-O9 91°; N7-B8-O9-H21 173°; N7-B8-O10-H22 -173° | 0.173

## CNC[P@@](C)c1cnno1

- 1: C1-N2-C3-P4 176°; N2-C3-P4-C5 -48°; C3-P4-C6-C7 -120° | 0.000
- 2: C1-N2-C3-P4 179°; N2-C3-P4-C5 -40°; C3-P4-C6-C7 123° | 0.011
- 3: C1-N2-C3-P4 -178°; N2-C3-P4-C5 -176°; C3-P4-C6-C7 34° | 0.015
- 4: C1-N2-C3-P4 82°; N2-C3-P4-C5 77°; C3-P4-C6-C7 128° | 0.035
- 5: C1-N2-C3-P4 179°; N2-C3-P4-C5 -176°; C3-P4-C6-C7 130° | 0.042